Computed electron affinities of radicals (isolated molecules, 298.15 K, ±0.019 eV)

radical	anion	electron affinity (eV)
C=C(C)C(Br)C[O]	C=C(C)C(Br)C[O-]	2.490
CC#CC(Br)C[O]	CC#CC(Br)C[O-]	2.443
COc1ccc(C(Br)C[O])cc1	COc1ccc(C(Br)C[O-])cc1	2.509
Cc1ccc(C(Br)C[O])cc1	Cc1ccc(C(Br)C[O-])cc1	2.515
O=C[C](Br)CO	O=C[C-](Br)CO	2.483
[O]CC(Br)C=O	O=CC(Br)C[O-]	2.905